**Bond lengths and angles, computed (gas phase, atoms numbered as in the SMILES, hydrogens last)**

COCCOC(=S)COC(F)(F)F

bond: length (Å)
- C1-O2: 1.410
- O2-C3: 1.404
- C3-C4: 1.500
- C4-O5: 1.436
- O5-C6: 1.317
- C6=S7: 1.628
- C6-C8: 1.514
- C8-O9: 1.428
- O9-C10: 1.340
- C10-F11: 1.319
- C10-F12: 1.338
- C10-F13: 1.338
- C1-H14: 1.094
- C1-H15: 1.094
- C1-H16: 1.085
- C3-H17: 1.097
- C3-H18: 1.096
- C4-H19: 1.090
- C4-H20: 1.089
- C8-H21: 1.087
- C8-H22: 1.087

angle: value (degrees)
- C1-O2-C3: 111.5
- O2-C3-C4: 108.7
- C3-C4-O5: 107.3
- C4-O5-C6: 117.8
- O5-C6-S7: 127.4
- O5-C6-C8: 111.3
- S7-C6-C8: 121.2
- C6-C8-O9: 113.8
- C8-O9-C10: 114.9
- O9-C10-F11: 108.3
- O9-C10-F12: 112.7
- O9-C10-F13: 112.4
- F11-C10-F12: 108.6
- F11-C10-F13: 108.3

COCCOC(=S)C[SiH3]

bond: length (Å)
- C1-O2: 1.409
- O2-C3: 1.407
- C3-C4: 1.505
- C4-O5: 1.435
- O5-C6: 1.332
- C6=S7: 1.638
- C6-C8: 1.489
- C8-Si9: 1.889
- C1-H10: 1.094
- C1-H11: 1.086
- C1-H12: 1.094
- C3-H13: 1.095
- C3-H14: 1.098
- C4-H15: 1.086
- C4-H16: 1.088
- C8-H17: 1.091
- C8-H18: 1.087
- Si9-H19: 1.474
- Si9-H20: 1.473
- Si9-H21: 1.475

angle: value (degrees)
- C1-O2-C3: 111.5
- O2-C3-C4: 108.5
- C3-C4-O5: 110.8
- C4-O5-C6: 119.3
- O5-C6-S7: 126.1
- O5-C6-C8: 109.8
- S7-C6-C8: 124.0
- C6-C8-Si9: 110.0